Conformers (calculated, gas phase, atoms numbered as in the SMILES, hydrogens last, from a machine-learned potential, ±0.004 eV)

CN(c1c[nH]c(SC[C@H]2N[C@@H]3CCCC[C@@H]3N2)n1)c1ncncn1

| conformer | shape | ΔE (eV) |
| --- | --- | --- |
| 1 | C1-N2-C3-C4 -166°; N5-C6-S7-C8 -92°; C6-S7-C8-C9 -89°; S7-C8-C9-N10 61°; C1-N2-C19-N20 -2°; N10 on C11 axial; N17 on C16 equatorial; hydrogen bond N10-H···N18 2.15 Å | 0.000 |
| 2 | C1-N2-C3-C4 -179°; N5-C6-S7-C8 149°; C6-S7-C8-C9 -69°; S7-C8-C9-N10 -178°; C1-N2-C19-N20 0°; N10 on C11 equatorial; N17 on C16 axial | 0.055 |
| 3 | C1-N2-C3-C4 -178°; N5-C6-S7-C8 -131°; C6-S7-C8-C9 74°; S7-C8-C9-N10 173°; C1-N2-C19-N20 179°; N10 on C11 axial; N17 on C16 equatorial | 0.059 |
| 4 | C1-N2-C3-C4 -173°; N5-C6-S7-C8 -125°; C6-S7-C8-C9 74°; S7-C8-C9-N10 173°; C1-N2-C19-N20 179°; N10 on C11 axial; N17 on C16 equatorial | 0.061 |
| 5 | C1-N2-C3-C4 -178°; N5-C6-S7-C8 -178°; C6-S7-C8-C9 -81°; S7-C8-C9-N10 178°; C1-N2-C19-N20 -180°; N10 on C11 axial; N17 on C16 equatorial | 0.068 |

CN(c1c[nH]c(SC[C@@H]2N[C@@H]3CCCC[C@@H]3N2)n1)c1ncncn1

| conformer | shape | ΔE (eV) |
| --- | --- | --- |
| 1 | C1-N2-C3-C4 175°; N5-C6-S7-C8 -118°; C6-S7-C8-C9 -96°; S7-C8-C9-N10 68°; C1-N2-C19-N20 1°; N10 on C11 axial; N17 on C16 equatorial; hydrogen bond N10-H···N18 2.13 Å | 0.000 |
| 2 | C1-N2-C3-C4 -179°; N5-C6-S7-C8 -147°; C6-S7-C8-C9 -95°; S7-C8-C9-N10 73°; C1-N2-C19-N20 179°; N10 on C11 equatorial; N17 on C16 axial; hydrogen bond N10-H···N18 2.07 Å | 0.009 |
| 3 | C1-N2-C3-C4 179°; N5-C6-S7-C8 55°; C6-S7-C8-C9 -83°; S7-C8-C9-N10 -158°; C1-N2-C19-N20 179°; N10 on C11 equatorial; N17 on C16 axial; hydrogen bond N5-H···N17 1.97 Å | 0.080 |
| 4 | C1-N2-C3-C4 177°; N5-C6-S7-C8 175°; C6-S7-C8-C9 -79°; S7-C8-C9-N10 -71°; C1-N2-C19-N20 -179°; N10 on C11 equatorial; N17 on C16 axial | 0.102 |
| 5 | C1-N2-C3-C4 177°; N5-C6-S7-C8 53°; C6-S7-C8-C9 -83°; S7-C8-C9-N10 -161°; C1-N2-C19-N20 -179°; hydrogen bond N5-H···N17 1.96 Å | 0.109 |

CN(c1c[nH]c2c(Oc3ccnnc3)cccc12)[C@H]1CCCS1

| conformer | shape | ΔE (eV) |
| --- | --- | --- |
| 1 | C1-N2-C3-C4 -17°; C6-C7-O8-C9 81°; C7-O8-C9-C10 3°; C1-N2-C19-C20 -68° | 0.000 |
| 2 | C1-N2-C3-C4 -19°; C6-C7-O8-C9 78°; C7-O8-C9-C10 -177°; C1-N2-C19-C20 -57° | 0.023 |
| 3 | C1-N2-C3-C4 13°; C6-C7-O8-C9 -76°; C7-O8-C9-C10 -4°; C1-N2-C19-C20 -51° | 0.061 |
| 4 | C1-N2-C3-C4 13°; C6-C7-O8-C9 -81°; C7-O8-C9-C10 176°; C1-N2-C19-C20 -52° | 0.085 |
| 5 | C1-N2-C3-C4 12°; C6-C7-O8-C9 -77°; C7-O8-C9-C10 177°; C1-N2-C19-C20 -48° | 0.097 |

CN(c1c[nH]cc1Cl)c1c(O)cnc2cc(N)[nH]c12

| conformer | shape | ΔE (eV) |
| --- | --- | --- |
| 1 | C1-N2-C3-C4 -5°; C1-N2-C9-C10 -84°; C9-C10-O11-H26 -14°; C15-C16-N17-H29 3° | 0.000 |
| 2 | C1-N2-C3-C4 -7°; C1-N2-C9-C10 -82°; C9-C10-O11-H26 -16°; C15-C16-N17-H29 -1° | 0.011 |
| 3 | C1-N2-C3-C4 -147°; C1-N2-C9-C10 81°; C9-C10-O11-H26 11°; C15-C16-N17-H29 -129° | 0.099 |
| 4 | C1-N2-C3-C4 -118°; C1-N2-C9-C10 -134°; C9-C10-O11-H26 5°; C15-C16-N17-H29 -124° | 0.107 |
| 5 | C1-N2-C3-C4 -114°; C1-N2-C9-C10 25°; C9-C10-O11-H26 179°; C15-C16-N17-H29 -128° | 0.136 |